Geometry and vibrations, computed (isolated molecules, Å, at the energy minimum)

C=Cc1cccc(/C=C\CC(=O)O)c1, C12H12O2

Harmonic vibrations (cm^-1): 34, 36, 52, 62, 114, 123, 210, 211, 238, 299, 404, 434, 448, 461, 469, 525, 562, 580, 621, 651, 694, 725, 738, 744, 776, 822, 909, 920, 924, 930, 949, 965, 994, 998, 1014, 1024, 1044, 1048, 1118, 1160, 1189, 1198, 1240, 1254, 1272, 1308, 1321, 1339, 1360, 1382, 1433, 1441, 1478, 1487, 1528, 1627, 1647, 1681, 1694, 1812, 3068, 3146, 3151, 3153, 3160, 3177, 3179, 3187, 3190, 3204, 3245, 3769
Zero-point energy: 132.0 kcal/mol
Entropy at 298.15 K (vibrations below 60 cm^-1 counted as 60): 480.4 J/(mol K)
Rotational constants (GHz): 1.059, 0.432, 0.316

26
C12H12O2
H -0.2427 -0.8139 -0.4676
H -2.0360 -0.9622 3.0446
H 1.7097 -0.0348 -4.5644
O -3.7003 -2.2861 0.9783
C 1.9281 0.3388 -3.5753
C -2.8080 -1.5513 0.2842
H 2.8130 0.9498 -3.4651
H -2.0063 0.4040 0.2851
O -2.3416 -1.9187 -0.7627
C 1.3139 0.4789 -1.1526
H 0.2464 -0.4639 3.1744
H 3.1801 2.4839 0.8513
C 1.1331 0.0402 -2.5436
C -1.5613 -0.5383 2.1689
C 2.4250 1.7659 0.5641
C 2.2806 1.4139 -0.7700
C -0.2492 -0.2762 2.2282
C -2.4689 -0.2695 0.9998
H -3.3984 0.1682 1.3643
C 0.4868 -0.0715 -0.1709
C 1.6035 1.2019 1.5336
H -3.8304 -3.1014 0.4776
H 1.7219 1.4795 2.5727
C 0.6082 0.2898 1.1739
H 0.2697 -0.5925 -2.7162
H 2.9232 1.8656 -1.5125

O=C(C[C@@]1(Br)CCN(C#CN2CCCC2)C1)C1CCCCC1, C18H27BrN2O

Harmonic vibrations (cm^-1): 12, 17, 28, 35, 43, 48, 60, 62, 102, 112, 128, 133, 146, 161, 188, 236, 243, 259, 283, 299, 313, 332, 363, 382, 393, 413, 437, 443, 475, 487, 508, 514, 572, 586, 620, 623, 762, 781, 794, 802, 814, 853, 862, 875, 885, 892, 901, 910, 916, 929, 940, 942, 956, 984, 995, 1012, 1028, 1046, 1052, 1064, 1075, 1093, 1117, 1120, 1125, 1142, 1157, 1167, 1178, 1187, 1195, 1200, 1205, 1215, 1220, 1241, 1249, 1258, 1269, 1280, 1282, 1290, 1301, 1320, 1325, 1326, 1337, 1352, 1363, 1370, 1372, 1375, 1379, 1382, 1388, 1389, 1391, 1419, 1470, 1480, 1486, 1487, 1491, 1493, 1494, 1498, 1504, 1511, 1512, 1527, 1531, 1539, 1762, 2293, 2963, 2987, 3012, 3017, 3019, 3022, 3024, 3034, 3036, 3042, 3042, 3048, 3054, 3059, 3068, 3076, 3077, 3079, 3081, 3090, 3091, 3096, 3097, 3100, 3116, 3125, 3152
Zero-point energy: 268.5 kcal/mol
Entropy at 298.15 K (vibrations below 60 cm^-1 counted as 60): 672.6 J/(mol K)
Rotational constants (GHz): 0.719, 0.072, 0.071

49
C18H27BrN2O
H -3.8512 2.5088 -2.7098
H 8.0648 -3.1123 0.4375
H -2.5404 3.2215 -1.7768
H 5.8379 -1.2296 3.1635
C 7.3792 -2.4276 0.9317
C -5.0881 1.1647 -0.6304
C -3.6545 1.6630 -0.7422
N 5.1697 -1.7707 1.2389
H -0.7203 0.7461 -1.9573
H 6.0886 -1.6051 -0.6435
H -1.6066 -2.1120 -0.4865
C -1.2177 0.8224 -0.9867
O -3.0810 -0.4199 -1.7720
H -1.0388 1.8196 -0.5832
H -4.1652 4.3621 -0.3052
C -0.6227 -1.6597 -0.5526
H -3.3040 2.0014 0.2396
C 2.6659 -1.4855 0.8451
H 1.3597 0.2858 -0.7832
H -6.5837 4.2864 -0.7952
C 3.8624 -1.6240 1.0050
H -4.4473 4.8022 -1.9817
H 0.9683 -3.1271 -0.2671
H -6.3040 3.1772 -2.1272
C 5.6514 -2.1335 2.5811
Br -1.5224 -0.1275 1.6763
C -0.5928 -0.2132 -0.0688
C -5.9375 3.4784 -1.1412
H 1.0881 0.8111 0.8931
C 0.4428 -2.3535 0.2918
N 1.3601 -1.2683 0.6618
H -5.1314 0.3281 0.0680
C 6.9397 -2.9136 2.3143
C -2.7058 0.5856 -1.2081
C 0.8902 0.0181 0.1742
H 7.8588 -1.4513 1.0084
H -0.3262 -1.6516 -1.6042
H 5.7080 -3.2681 -0.1641
H 7.6907 -2.7522 3.0843
H -5.4012 0.7773 -1.6026
C -6.0207 2.2884 -0.1911
C -3.5667 2.8536 -1.7109
C -4.5020 3.9755 -1.2720
H 4.9054 -2.7289 3.1076
H -7.0458 1.9206 -0.1345
H -5.7455 2.6141 0.8169
H 6.7236 -3.9818 2.2717
H 0.0129 -2.8019 1.1887
C 6.0549 -2.2932 0.1989

C=C[C@@H](C(F)F)[S@](C)=O, C5H8F2OS

Harmonic vibrations (cm^-1): 57, 63, 85, 167, 190, 222, 233, 270, 316, 350, 402, 438, 557, 597, 680, 712, 834, 887, 951, 955, 972, 1011, 1024, 1102, 1115, 1156, 1185, 1227, 1309, 1330, 1336, 1406, 1420, 1460, 1466, 1473, 1684, 3056, 3074, 3132, 3150, 3158, 3177, 3186, 3246
Zero-point energy: 79.8 kcal/mol
Entropy at 298.15 K (vibrations below 60 cm^-1 counted as 60): 420.3 J/(mol K)
Rotational constants (GHz): 1.576, 1.191, 0.918

17
C5H8F2OS
H -2.3956 -1.6615 0.6031
H 1.8409 1.2505 0.5930
C -0.2378 -0.4803 -0.5648
F -0.6519 0.4327 -2.6817
C 0.2782 0.3843 -1.6934
H -1.2836 1.1927 0.4132
C -1.3370 0.1260 0.2398
H 2.3906 0.2698 1.9791
H 0.7032 0.8365 1.9210
H -0.5599 -1.4217 -1.0135
F 0.4680 1.6662 -1.2707
S 1.1519 -1.0438 0.5102
H 1.2155 0.0167 -2.1040
O 2.2821 -1.3456 -0.4008
C 1.5527 0.5050 1.3277
C -2.3257 -0.5946 0.7683
H -3.0914 -0.1329 1.3737

C#C[C@@H]1CCC[C@H](C(N)=O)N1, C8H12N2O

Harmonic vibrations (cm^-1): 60, 98, 120, 125, 207, 250, 290, 329, 352, 382, 405, 456, 514, 531, 584, 608, 636, 647, 669, 748, 828, 853, 870, 908, 925, 958, 986, 1058, 1079, 1102, 1126, 1152, 1161, 1180, 1234, 1294, 1314, 1334, 1338, 1364, 1375, 1387, 1398, 1408, 1481, 1489, 1491, 1501, 1602, 1770, 2178, 2945, 2987, 3027, 3039, 3051, 3088, 3106, 3110, 3462, 3501, 3586, 3730
Zero-point energy: 122.6 kcal/mol
Entropy at 298.15 K (vibrations below 60 cm^-1 counted as 60): 423.0 J/(mol K)
Rotational constants (GHz): 1.877, 0.733, 0.571

23
C8H12N2O
C 1.3537 -1.9714 0.7803
C 0.4655 3.8008 0.2591
H 0.4665 1.2244 -1.6072
C -1.6096 -0.4695 -1.1360
H 1.7044 0.6348 0.3835
H 1.0973 -1.1492 -1.1446
H -1.9236 1.6690 -1.3307
C 0.2809 2.6726 -0.1219
H 1.1350 -0.6271 2.3024
H 0.6264 4.7952 0.5945
C -1.4303 0.9658 -0.6604
N 0.7292 0.3661 0.3171
H -1.8569 1.0942 0.3359
C -0.8319 -1.4262 -0.2433
O 1.6960 -3.0783 0.4104
N 1.5463 -1.5041 2.0371
H -1.2482 -0.5584 -2.1645
H -2.6663 -0.7368 -1.1454
H -1.2525 -1.4108 0.7654
H 1.9095 -2.1336 2.7285
C 0.0563 1.3047 -0.5888
H -0.8841 -2.4487 -0.6141
C 0.6365 -1.0136 -0.1574

FC(F)(F)c1ccc(S)c(C(F)(F)F)c1, C8H4F6S

Harmonic vibrations (cm^-1): 9, 54, 73, 89, 123, 129, 188, 206, 267, 280, 314, 339, 390, 406, 442, 464, 520, 522, 576, 579, 619, 673, 676, 717, 751, 760, 852, 860, 938, 969, 989, 1066, 1106, 1139, 1163, 1172, 1182, 1210, 1220, 1294, 1305, 1336, 1377, 1460, 1526, 1620, 1666, 2758, 3190, 3218, 3226
Zero-point energy: 68.6 kcal/mol
Entropy at 298.15 K (vibrations below 60 cm^-1 counted as 60): 487.9 J/(mol K)
Rotational constants (GHz): 0.898, 0.326, 0.261

19
C8H4F6S
F -2.7154 2.2617 0.1734
H -0.8176 0.9360 2.6482
F 2.2514 -1.3799 -1.9679
F -0.9264 3.2699 -0.4622
H 1.7294 -3.1507 -0.4713
C 0.1860 -0.7227 1.7439
C -0.4706 0.4952 1.7257
H -0.3738 1.0900 -1.6010
C 0.6527 -1.3135 0.5656
C -1.4213 2.4481 0.4689
F 0.3757 -2.4060 -2.2130
F 0.6223 -0.4157 -2.9851
C 0.9216 -1.2069 -1.9571
F -1.3767 3.0908 1.6393
C 0.4418 -0.6424 -0.6485
C -0.6734 1.1500 0.5177
C -0.2200 0.5803 -0.6623
H 0.3470 -1.2309 2.6846
S 1.4672 -2.8531 0.8009

C=C[C@@H](S/C=C/c1ccccc1)[C@@H]1CO1, C13H14OS

Harmonic vibrations (cm^-1): 21, 31, 43, 77, 88, 100, 135, 179, 198, 243, 246, 274, 319, 386, 408, 410, 450, 508, 542, 593, 627, 635, 702, 753, 795, 830, 834, 842, 855, 875, 880, 928, 935, 945, 974, 987, 1004, 1004, 1017, 1023, 1050, 1050, 1100, 1102, 1156, 1172, 1173, 1199, 1200, 1210, 1222, 1266, 1290, 1297, 1315, 1327, 1337, 1361, 1457, 1460, 1481, 1531, 1536, 1620, 1649, 1652, 1685, 3054, 3114, 3133, 3151, 3152, 3158, 3166, 3174, 3180, 3190, 3198, 3209, 3210, 3245
Zero-point energy: 147.1 kcal/mol
Entropy at 298.15 K (vibrations below 60 cm^-1 counted as 60): 515.0 J/(mol K)
Rotational constants (GHz): 1.035, 0.232, 0.224

29
C13H14OS
H 0.2821 3.2471 -1.3382
H -1.9667 0.1032 1.5192
C 1.5271 2.8803 0.3320
C 0.6734 -0.0964 0.7931
O 2.4436 2.3129 -2.6678
C -2.7813 -3.5712 0.6599
S 2.3709 0.3153 0.8389
C 2.3842 1.7917 -0.2384
H -4.8303 -3.0337 1.0148
H 2.8208 0.3557 -3.4151
C -1.4654 -3.1257 0.6264
H 1.0366 0.9963 -1.7822
H 0.9893 -2.1615 0.7703
C -2.1877 -0.9225 1.2574
H 3.4306 2.1057 -0.2116
C -3.8059 -2.6909 0.9862
C 0.2512 -1.3686 0.8263
C -3.5020 -1.3654 1.2871
H 4.1029 1.0337 -2.2861
H -3.0050 -4.6039 0.4325
C 0.5336 3.4881 -0.3149
H -0.0363 4.2693 0.1665
C -1.1480 -1.7943 0.9115
H -0.0173 0.7390 0.8002
H 1.7612 3.1624 1.3518
C 2.0339 1.4019 -1.6448
C 3.0665 1.0231 -2.6002
H -4.2920 -0.6785 1.5564
H -0.6700 -3.8131 0.3687